Calculated acidities of C#CCC(=O)c1cccc(C#N)c1 (isolated molecules, 298.15 K, machine-learned potential, ±2 kJ/mol)

ion formed,atom,deprotonation enthalpy (kJ/mol)
C#C[CH-]C(=O)c1cccc(C#N)c1,C,1410
[C-]#CCC(=O)c1cccc(C#N)c1,C,1525